Conformers of C=C(CO/C=C\c1ccccc1)C(=O)OC (computed, isolated molecules, atoms numbered as in the SMILES, hydrogens last, machine-learned potential, ±0.4 kJ/mol)

conformer: shape | energy above the lowest (kJ/mol)
1: C1-C2-C3-O4 -3°; C2-C3-O4-C5 -82°; C3-O4-C5-C6 166°; C5-C6-C7-C8 -178°; C1-C2-C13-O14 180° | 0.0
2: C1-C2-C3-O4 -3°; C2-C3-O4-C5 -81°; C3-O4-C5-C6 166°; C5-C6-C7-C8 1°; C1-C2-C13-O14 1° | 2.1
3: C1-C2-C3-O4 3°; C2-C3-O4-C5 -172°; C3-O4-C5-C6 -175°; C5-C6-C7-C8 9°; C1-C2-C13-O14 179° | 2.9
4: C1-C2-C3-O4 3°; C2-C3-O4-C5 -169°; C3-O4-C5-C6 -171°; C5-C6-C7-C8 -172°; C1-C2-C13-O14 0° | 5.2
5: C1-C2-C3-O4 -116°; C2-C3-O4-C5 72°; C3-O4-C5-C6 -135°; C5-C6-C7-C8 -10°; C1-C2-C13-O14 -158° | 5.2